Reaction energies (calculated, gas phase, 298.15 K, machine-learned potential, ±0.8 kcal/mol):

reaction,type,reaction enthalpy (kcal/mol),ΔG (kcal/mol),log10 K
N#CCCc1ccc(N)cc1 + O[N+](=O)[O-] (nitric acid) = N#CCCc1ccc(N)cc1[N+](=O)[O-] + O (water),nitration of the aromatic ring with nitric acid,-29.6,-27.3,20.0
O=C1CC([SiH3])CO1 + ClCl (chlorine) = O=C1OCC([SiH3])C1Cl + Cl (hydrogen chloride),chlorination of a saturated carbon,-26.0,-25.3,18.5
CSc1ccc(C(C)(C)C)cn1 + ClCl (chlorine) = CC(C)(C)c1ccc(SCCl)nc1 + Cl (hydrogen chloride),chlorination of a saturated carbon,-26.1,-25.2,18.5